**Calculated bond dissociation enthalpies (gas phase, 298.15 K, ±0.5 kcal/mol)**

**CSC1CC(OC(C)=O)OC1=O**

bond: radicals formed; bond dissociation enthalpy (kcal/mol)
C-S: [CH3] (methyl radical) + CC(=O)OC1CC([S])C(=O)O1; 76.1
C-S: C[S] + CC(=O)OC1C[CH]C(=O)O1; 67.2
C-O: CSC1C[CH]OC1=O + CC([O])=O; 90.8
C-O: CSC1CC([O])OC1=O + C[C]=O (acetyl radical); 96.8
C-C: CSC1CC(O[C]=O)OC1=O + [CH3] (methyl radical); 95.3
C-H: [CH2]SC1CC(OC(C)=O)OC1=O + [H] (hydrogen atom); 95.3
C-H: CS[C]1CC(OC(C)=O)OC1=O + [H] (hydrogen atom); 83.9
C-H: CSC1[CH]C(OC(C)=O)OC1=O + [H] (hydrogen atom); 99.8
C-H: CSC1C[C](OC(C)=O)OC1=O + [H] (hydrogen atom); 100.7
C-H: [CH2]C(=O)OC1CC(SC)C(=O)O1 + [H] (hydrogen atom); 98.6

**CSC1CC(S(C)(=O)=O)C(=O)O1**

C-S: [CH3] (methyl radical) + CS(=O)(=O)C1CC([S])OC1=O; 76.0
C-S: C[S] + CS(=O)(=O)C1C[CH]OC1=O; 73.5
C-S: CSC1C[CH]C(=O)O1 + C[S](=O)=O; 65.2
C-S: CSC1CC([S](=O)=O)C(=O)O1 + [CH3] (methyl radical); 75.0
C-H: [CH2]SC1CC(S(C)(=O)=O)C(=O)O1 + [H] (hydrogen atom); 95.9
C-H: CS[C]1CC(S(C)(=O)=O)C(=O)O1 + [H] (hydrogen atom); 94.7
C-H: CSC1[CH]C(S(C)(=O)=O)C(=O)O1 + [H] (hydrogen atom); 98.7
C-H: CSC1C[C](S(C)(=O)=O)C(=O)O1 + [H] (hydrogen atom); 97.0
C-H: [CH2]S(=O)(=O)C1CC(SC)OC1=O + [H] (hydrogen atom); 104.7

**CSC1CC([N+](=O)[O-])C(=O)O1**

C-S: [CH3] (methyl radical) + O=C1OC([S])CC1[N+](=O)[O-]; 76.5
C-S: C[S] + O=C1O[CH]CC1[N+](=O)[O-]; 73.2
C-H: [CH2]SC1CC([N+](=O)[O-])C(=O)O1 + [H] (hydrogen atom); 96.0
C-H: CS[C]1CC([N+](=O)[O-])C(=O)O1 + [H] (hydrogen atom); 94.3
C-H: CSC1[CH]C([N+](=O)[O-])C(=O)O1 + [H] (hydrogen atom); 99.9
C-H: CSC1C[C]([N+](=O)[O-])C(=O)O1 + [H] (hydrogen atom); 96.8
C-N: CSC1C[CH]C(=O)O1 + O=[N+][O-]; 50.4

**CSC1CC([N+](=O)[O-])OC1=O**

C-S: [CH3] (methyl radical) + O=C1OC([N+](=O)[O-])CC1[S]; 76.7
C-S: C[S] + O=C1[CH]CC([N+](=O)[O-])O1; 67.4
C-H: [CH2]SC1CC([N+](=O)[O-])OC1=O + [H] (hydrogen atom); 95.5
C-H: CS[C]1CC([N+](=O)[O-])OC1=O + [H] (hydrogen atom); 83.9
C-H: CSC1[CH]C([N+](=O)[O-])OC1=O + [H] (hydrogen atom); 99.6
C-H: CSC1C[C]([N+](=O)[O-])OC1=O + [H] (hydrogen atom); 96.1
C-N: CSC1C[CH]OC1=O + O=[N+][O-]; 58.1